Bond strengths of CN(CCC#N)N=O, computed (gas phase, 298.15 K, some bonds left out, from a machine-learned potential, ±0.5 kcal/mol):

bond,radicals formed,bond dissociation enthalpy (kcal/mol)
C-N,[CH3] (methyl radical) + N#CCC[N]N=O,70.2
C-N,C[N]N=O + [CH2]CC#N,70.1
C-C,[CH2]N(C)N=O + [CH2]C#N,72.3
C-C,[CH2]CN(C)N=O + [C]#N,120.9
N-N,C[N]CCC#N + [N]=O,45.2
C-H,[CH2]N(CCC#N)N=O + [H] (hydrogen atom),91.4
C-H,CN(C[CH]C#N)N=O + [H] (hydrogen atom),94.5